Calculated positions (Å) and forces (eV/Å, ±0.009), distorted molecules. Atoms in the order of the SMILES, hydrogens last

CS/C=C\[C@H]([SiH3])C=O:

Energy above the relaxed shape: 1.302 eV

18
positions, forces
C 0.143 -2.218 -2.652 -1.246 1.685 -2.921
S 0.197 -1.697 -0.973 0.103 0.445 0.906
C -0.769 -0.193 -0.998 2.426 -1.171 0.805
C -0.498 0.836 -0.178 -2.041 -1.239 -1.868
C 0.537 0.908 0.810 -1.791 2.171 1.860
Si -0.151 0.090 2.425 0.182 -0.691 -1.014
C 0.896 2.378 1.106 3.891 -9.046 1.837
O 0.202 3.232 0.965 -6.268 8.499 -1.875
H 0.508 -1.423 -3.420 0.182 -1.434 1.516
H 0.597 -3.186 -2.779 0.566 -0.063 0.080
H -0.890 -2.345 -3.048 0.255 -0.111 0.736
H -1.474 -0.247 -1.761 -1.475 0.469 -0.901
H -1.259 1.578 -0.258 -0.078 0.995 0.296
H 1.390 0.458 0.505 2.712 -1.907 -0.779
H -1.409 0.686 2.841 -0.270 0.353 -0.026
H -0.393 -1.358 2.151 0.066 0.371 -0.066
H 0.812 0.162 3.489 0.551 0.187 0.618
H 1.763 2.416 1.697 2.236 0.489 0.797

Bond to hydrogen, length, relaxed length, force on H away from its neighbour:
C1–H9 1.164 1.087 -1.922
C1–H10 1.077 1.086 0.286
C1–H11 1.114 1.088 -0.486
C3–H12 1.040 1.083 1.636
C4–H13 1.066 1.082 0.726
C5–H14 1.012 1.096 3.370
Si6–H15 1.453 1.472 0.371
Si6–H16 1.493 1.472 -0.358
Si6–H17 1.437 1.477 0.836
C7–H18 1.050 1.104 2.313

C=C[C@](O)(CBr)OC:

Energy above the relaxed shape: 6.625 eV

17
positions, forces
C 1.721 -1.133 -0.311 13.506 -10.883 -11.742
C 1.094 -0.400 0.288 -7.054 8.927 16.261
C 0.044 0.404 -0.116 -3.986 0.676 2.220
O -0.164 0.131 -1.370 -2.603 4.347 -6.228
C 0.299 1.871 0.433 0.825 -0.445 -11.668
Br -0.985 3.181 -0.498 0.508 -1.011 0.929
O -1.113 -0.148 0.563 1.841 9.104 3.815
C -1.792 -1.195 0.419 0.609 -8.384 -1.556
H 2.668 -1.565 0.006 -0.663 -0.729 0.747
H 1.869 -1.040 -1.423 -1.171 -0.346 0.833
H 1.165 -0.433 1.724 -0.129 0.256 -4.266
H -0.813 0.922 -1.798 2.420 -3.017 1.719
H 0.239 1.876 1.372 -0.293 0.646 7.438
H 1.245 2.200 -0.185 -1.473 -0.591 2.179
H -1.001 -2.111 0.684 -2.157 0.959 0.288
H -1.818 -1.479 -0.654 -1.487 0.198 0.149
H -2.739 -1.275 1.048 1.306 0.293 -1.118

Bond to hydrogen, length, relaxed length, force on H away from its neighbour:
C1–H9 1.088 1.080 -0.070
C1–H10 1.126 1.080 -1.005
C2–H11 1.438 1.082 -4.272
O4–H12 1.109 0.966 -4.231
C5–H13 0.941 1.084 7.445
C5–H14 1.177 1.084 -2.493
C8–H15 1.239 1.092 -2.025
C8–H16 1.110 1.089 -0.160
C8–H17 1.140 1.085 -1.723

C=C(C)CCC#CC:

Energy above the relaxed shape: 8.609 eV

20
positions, forces
C -0.620 0.946 -2.679 4.630 0.505 2.293
C -1.293 0.522 -1.720 -0.815 -5.083 7.926
C -2.669 -0.065 -1.570 7.103 -0.095 -14.437
C -0.465 -0.110 -0.215 -8.532 2.744 -3.955
C 0.815 0.105 -0.103 12.552 5.287 -1.530
C 1.497 -0.084 1.221 -8.060 6.721 -27.331
C 1.728 -0.381 2.188 8.010 -8.722 27.950
C 2.204 -0.882 3.535 6.032 5.548 -2.126
H 0.390 1.221 -2.595 1.438 -0.024 0.528
H -0.954 1.211 -3.511 -3.428 1.993 -7.104
H -3.163 0.332 -0.976 -8.001 5.696 10.411
H -2.634 -1.054 -1.720 -0.127 -3.581 0.313
H -3.149 0.346 -2.637 0.539 -1.143 2.358
H -1.047 0.419 0.464 -1.143 0.509 1.665
H -0.681 -1.090 -0.245 -1.303 -3.487 0.004
H 1.163 1.263 -0.326 -1.350 -2.066 0.400
H 1.401 -0.287 -1.038 -0.595 -0.165 1.989
H 3.113 -1.549 3.537 -1.296 0.622 -0.380
H 1.490 -1.193 4.094 -4.676 -2.596 3.335
H 2.602 0.130 4.261 -0.979 -2.669 -2.308

Bond to hydrogen, length, relaxed length, force on H away from its neighbour:
C1–H9 1.050 1.080 1.419
C1–H10 0.935 1.082 8.112
C3–H11 0.869 1.091 14.273
C3–H12 1.001 1.092 3.487
C3–H13 1.240 1.088 -2.616
C4–H14 1.039 1.093 1.987
C4–H15 1.004 1.093 3.684
C5–H16 1.230 1.091 -2.400
C5–H17 1.171 1.091 -1.831
C8–H18 1.127 1.089 -1.414
C8–H19 0.959 1.088 6.270
C8–H20 1.308 1.088 -3.645

CC(=O)NC(=O)NC(N)=O:

Energy above the relaxed shape: 0.393 eV

17
positions, forces
C -2.301 -0.162 -2.175 -3.271 -0.331 1.210
C -1.445 0.264 -1.030 0.741 -2.805 -1.364
O -1.616 1.259 -0.416 -0.158 1.960 1.404
N -0.421 -0.667 -0.799 -0.081 0.625 0.196
C 0.628 -0.571 0.128 0.737 -1.632 -0.300
O 1.467 -1.481 0.164 -0.680 0.762 -0.150
N 0.613 0.508 0.914 0.017 0.730 1.000
C 1.539 0.825 2.009 -0.349 -1.552 -2.290
N 2.560 -0.045 2.163 -2.429 -0.106 -2.016
O 1.339 1.831 2.594 -0.180 1.591 1.384
H -1.796 -0.064 -3.085 0.807 0.175 -1.411
H -2.676 -1.235 -2.082 0.636 1.369 -0.006
H -3.218 0.521 -2.166 1.317 -0.999 -0.180
H -0.365 -1.471 -1.410 0.065 0.187 0.260
H -0.201 1.131 0.804 0.708 -0.187 0.201
H 2.581 -0.857 1.570 0.148 -0.195 0.004
H 3.173 0.158 2.860 1.970 0.411 2.057

Bond to hydrogen, length, relaxed length, force on H away from its neighbour:
C1–H11 1.045 1.090 1.635
C1–H12 1.140 1.089 -1.498
C1–H13 1.143 1.083 -1.654
N4–H14 1.011 1.007 -0.302
N7–H15 1.031 1.015 -0.693
N9–H16 1.006 1.006 0.158
N9–H17 0.950 1.001 2.868

COc1ccc(C[C@H](C(C)=O)C(=O)O)cc1:

Energy above the relaxed shape: 0.364 eV

30
positions, forces
C -0.321 4.118 2.270 -0.161 -0.400 0.484
O -0.936 3.691 1.050 0.952 -0.603 0.492
C -0.406 2.544 0.511 0.086 -0.108 -0.606
C -0.997 2.147 -0.712 0.985 -0.638 1.043
C -0.523 1.011 -1.345 -0.214 0.361 0.165
C 0.534 0.263 -0.818 -0.124 -0.805 -0.818
C 0.971 -1.014 -1.511 -0.782 0.228 -0.134
C 0.005 -2.205 -1.252 -0.843 1.345 1.150
C -0.070 -2.399 0.257 -0.043 -0.211 -0.554
C -1.254 -1.903 0.991 -0.126 0.602 0.682
O 0.839 -2.958 0.831 0.650 -0.361 0.457
C 0.499 -3.388 -2.004 -1.336 -0.069 -1.516
O 0.068 -3.622 -3.107 0.046 0.111 -0.109
O 1.406 -4.139 -1.465 1.537 -0.472 2.328
C 1.122 0.655 0.358 -1.763 1.995 -0.237
C 0.677 1.802 1.033 -0.782 0.862 -0.032
H 0.756 4.375 2.150 -0.698 -0.311 -0.042
H -0.461 3.352 3.089 0.274 0.692 -0.893
H -0.871 5.008 2.546 0.051 0.116 0.090
H -1.814 2.690 -1.110 -0.537 0.509 -0.247
H -1.019 0.730 -2.261 0.131 -0.252 -0.188
H 1.920 -1.344 -1.138 0.754 0.092 -0.011
H 0.994 -0.868 -2.595 0.231 -0.039 0.162
H -0.998 -1.907 -1.583 0.306 -0.325 -0.290
H -1.395 -0.839 0.795 0.083 0.061 -0.009
H -2.157 -2.379 0.653 -0.342 -0.383 -0.278
H -1.141 -2.066 2.067 0.059 0.019 -0.296
H 1.551 -3.862 -0.496 -0.306 -0.262 -1.455
H 1.905 0.138 0.761 1.923 -1.389 0.905
H 1.153 2.162 1.943 -0.010 -0.366 -0.242

Bond to hydrogen, length, relaxed length, force on H away from its neighbour:
C1–H17 1.114 1.090 -0.742
C1–H18 1.130 1.091 -1.150
C1–H19 1.082 1.084 0.092
C4–H20 1.059 1.081 0.768
C5–H21 1.079 1.083 0.165
C7–H22 1.072 1.091 0.635
C7–H23 1.094 1.090 -0.161
C8–H24 1.097 1.089 -0.280
C10–H25 1.091 1.092 0.050
C10–H26 1.075 1.091 0.544
C10–H27 1.094 1.086 -0.288
O14–H28 1.018 0.977 -1.500
C15–H29 1.021 1.084 2.535
C16–H30 1.088 1.078 -0.328

C=C[C@H](OC/C=C\C(F)F)c1ccc(C)cc1:

Energy above the relaxed shape: 7.950 eV

33
positions, forces
C -2.149 2.328 0.683 4.484 4.599 10.788
C -1.197 1.528 1.099 1.026 4.247 6.497
C -0.675 0.476 0.446 -3.022 -6.583 -4.969
O -1.142 -0.700 1.285 1.973 -0.232 -1.111
C -0.865 -1.968 0.657 -3.255 -0.721 0.464
C -1.999 -2.415 -0.303 -4.680 8.430 5.163
C -3.319 -1.921 -0.417 4.661 1.254 2.782
C -3.992 -0.743 0.278 6.645 0.451 1.437
F -5.130 -1.059 0.756 -3.232 -0.804 0.993
F -4.134 0.283 -0.593 -0.399 0.389 -0.559
C 0.744 0.377 0.066 -4.128 2.336 -6.288
C 1.627 0.222 0.969 0.098 -1.721 5.465
C 2.900 0.181 0.728 10.863 0.545 -2.294
C 3.557 0.490 -0.575 -11.410 0.421 -0.142
C 4.862 0.425 -0.902 5.449 4.476 -4.800
C 2.483 0.867 -1.697 0.615 -2.086 3.661
C 1.107 0.689 -1.285 0.625 1.010 -2.180
H -2.266 3.478 1.343 0.075 -3.787 -1.489
H -2.607 2.466 -0.091 -4.793 0.298 -8.911
H -0.649 1.619 2.236 -1.769 0.373 -3.018
H -1.432 0.421 -0.507 2.224 -0.301 1.325
H 0.021 -2.081 0.062 0.944 0.439 0.289
H -0.945 -2.731 1.481 0.704 0.741 -0.639
H -1.822 -3.157 -0.832 1.849 -6.795 -4.882
H -3.953 -2.307 -1.075 -2.313 -2.178 -2.948
H -3.237 -0.395 1.121 -1.965 -0.365 -1.479
H 1.259 -0.088 1.923 0.008 0.185 0.800
H 3.848 0.009 1.470 -3.032 0.097 -1.007
H 5.371 1.359 -0.526 0.108 -1.179 0.398
H 4.986 0.812 -2.117 -0.289 -1.729 2.998
H 5.418 -0.444 -0.745 0.819 -1.238 0.380
H 2.796 1.052 -2.757 -0.346 -0.105 1.232
H 0.303 0.879 -2.125 1.456 -0.471 2.046

Bond to hydrogen, length, relaxed length, force on H away from its neighbour:
C1–H18 1.331 1.081 -4.017
C1–H19 0.910 1.081 10.038
C2–H20 1.265 1.084 -3.451
C3–H21 1.218 1.096 -2.405
C5–H22 1.073 1.096 0.573
C5–H23 1.126 1.091 -1.020
C6–H24 0.928 1.085 8.566
C7–H25 0.992 1.083 4.282
C8–H26 1.184 1.083 -2.413
C12–H27 1.068 1.083 0.658
C13–H28 1.216 1.082 -2.992
C15–H29 1.128 1.090 -0.795
C15–H30 1.281 1.087 -3.393
C15–H31 1.044 1.089 1.524
C16–H32 1.121 1.083 -1.279
C17–H33 1.178 1.083 -2.528

O=C(O)C(=O)CO:

Energy above the relaxed shape: 0.514 eV

11
positions, forces
O -1.305 -1.467 1.034 0.250 0.224 -0.190
C -0.334 -1.420 0.335 0.452 0.163 -0.343
O 0.354 -2.484 -0.071 0.058 -0.324 -0.023
C 0.318 -0.099 -0.236 -9.318 0.427 6.838
O 1.216 -0.111 -0.897 7.727 -0.093 -5.689
C -0.440 1.165 0.244 0.663 -0.422 -0.442
O 0.179 2.292 -0.303 0.022 0.268 -0.038
H 1.082 -2.160 -0.624 -0.032 -0.105 0.031
H -0.433 1.197 1.338 0.104 -0.114 -0.063
H -1.489 1.102 -0.057 0.090 -0.121 -0.085
H 0.930 1.984 -0.822 -0.015 0.098 0.004

Bond to hydrogen, length, relaxed length, force on H away from its neighbour:
O3–H8 0.970 0.970 -0.077
C6–H9 1.094 1.094 -0.066
C6–H10 1.093 1.093 -0.056
O7–H11 0.963 0.963 -0.045

CCC(=O)/N=C\C(=O)OC:

Energy above the relaxed shape: 1.003 eV

19
positions, forces
C -2.180 -1.820 -0.897 1.408 -4.931 -3.305
C -0.821 -1.365 -1.490 -2.216 -0.123 -1.985
C 0.293 -1.523 -0.570 -0.145 -3.041 4.178
O 0.221 -2.316 0.432 0.745 2.696 -3.250
N 1.467 -0.856 -0.890 -0.369 -1.298 -0.448
C 1.782 0.250 -0.401 2.061 -0.407 -1.426
C 0.945 0.975 0.517 -1.967 1.758 1.417
O -0.237 0.843 0.751 0.371 -0.996 -0.673
O 1.624 1.954 1.079 2.041 -0.110 -0.103
C 0.933 2.694 2.020 -2.602 0.615 0.857
H -2.119 -2.948 -0.562 0.088 2.124 -0.649
H -2.321 -1.308 -0.057 -1.328 2.310 3.164
H -2.965 -1.830 -1.691 0.493 0.622 0.927
H -0.960 -0.307 -1.767 0.443 -0.297 -0.015
H -0.649 -1.932 -2.449 0.179 0.586 0.917
H 2.770 0.626 -0.744 -0.835 0.284 0.682
H 0.488 2.088 2.834 0.413 0.021 -0.567
H 0.087 3.198 1.526 0.189 -0.176 0.193
H 1.531 3.453 2.455 1.030 0.366 0.085

Bond to hydrogen, length, relaxed length, force on H away from its neighbour:
C1–H11 1.178 1.086 -2.213
C1–H12 0.994 1.089 4.053
C1–H13 1.117 1.089 -1.011
C2–H14 1.102 1.089 -0.337
C2–H15 1.127 1.093 -1.048
C6–H16 1.111 1.085 -0.857
C10–H17 1.108 1.086 -0.594
C10–H18 1.102 1.086 -0.312
C10–H19 1.060 1.082 0.878